# Computed bond strengths (isolated molecules, 298.15 K, some bonds left out, ±2 kJ/mol)

## O=C(O)Cn1ccc(=O)cc1

bond: radicals formed; bond dissociation enthalpy (kJ/mol)
- C-H: O=C(O)Cn1c[c]c(=O)cc1 + hydrogen atom ([H]); 484.7
- C-H: O=C(O)Cn1[c]cc(=O)cc1 + hydrogen atom ([H]); 466.9
- C-O: O=[C]Cn1ccc(=O)cc1 + hydroxyl radical ([OH]); 457.2
- C-H: O=C(O)[CH]n1ccc(=O)cc1 + hydrogen atom ([H]); 354.7
- C-C: O=[C]O + [CH2]n1ccc(=O)cc1; 343.2
- C-N: [CH2]C(=O)O + O=C1C=C[N]C=C1; 286.7

## COCC=NCN(C)C

- C-H: COC[C]=NCN(C)C + hydrogen atom ([H]); 407.2
- C-H: [CH2]OCC=NCN(C)C + hydrogen atom ([H]); 403.8
- C-H: [CH2]N(C)CN=CCOC + hydrogen atom ([H]); 390.6
- C-C: [CH2]OC + [CH]=NCN(C)C; 355.3
- C-O: methyl radical ([CH3]) + CN(C)CN=CC[O]; 349.7
- C-H: CO[CH]C=NCN(C)C + hydrogen atom ([H]); 344.3
- C-N: C[N]CN=CCOC + methyl radical ([CH3]); 338.4
- C-H: COCC=N[CH]N(C)C + hydrogen atom ([H]); 321.9
- C-O: methoxy radical (C[O]) + [CH2]C=NCN(C)C; 305.7
- C-N: [CH2]N=CCOC + C[N]C; 292.0
- C-N: COCC=[N] + [CH2]N(C)C; 287.7

## C#CCCCCCOC

- C-H: [C]#CCCCCCOC + hydrogen atom ([H]); 556.9
- C-C: [C]#C + [CH2]CCCCOC; 524.4
- C-H: C#CC[CH]CCCOC + hydrogen atom ([H]); 419.3
- C-H: C#CCCC[CH]COC + hydrogen atom ([H]); 417.5
- C-H: C#CCC[CH]CCOC + hydrogen atom ([H]); 416.4
- C-H: C#CCCCCCO[CH2] + hydrogen atom ([H]); 402.0
- C-H: C#CCCCC[CH]OC + hydrogen atom ([H]); 399.3
- C-C: C#CC[CH2] + [CH2]CCOC; 377.8
- C-C: C#CCC[CH2] + [CH2]COC; 376.8
- C-H: C#C[CH]CCCCOC + hydrogen atom ([H]); 372.7
- C-C: C#CCCC[CH2] + [CH2]OC; 362.2
- C-O: C#CCCCC[CH2] + methoxy radical (C[O]); 360.0
- C-O: C#CCCCCC[O] + methyl radical ([CH3]); 350.3
- C-C: C#C[CH2] + [CH2]CCCOC; 328.9

## COCC(=O)c1cccc(OC(C)=O)c1

- C-H: COCC(=O)c1cc[c]c(OC(C)=O)c1 + hydrogen atom ([H]); 476.3
- C-H: COCC(=O)c1c[c]cc(OC(C)=O)c1 + hydrogen atom ([H]); 472.8
- C-H: COCC(=O)c1[c]ccc(OC(C)=O)c1 + hydrogen atom ([H]); 471.1
- C-H: COCC(=O)c1[c]c(OC(C)=O)ccc1 + hydrogen atom ([H]); 469.2
- C-O: COCC(=O)c1c[c]ccc1 + CC([O])=O; 418.3
- C-H: [CH2]C(=O)Oc1cccc(C(=O)COC)c1 + hydrogen atom ([H]); 412.3
- C-C: COC[C]=O + CC(=O)Oc1c[c]ccc1; 406.9
- C-H: [CH2]OCC(=O)c1cccc(OC(C)=O)c1 + hydrogen atom ([H]); 405.4
- C-C: COCC(=O)c1cccc(O[C]=O)c1 + methyl radical ([CH3]); 391.7
- C-H: CO[CH]C(=O)c1cccc(OC(C)=O)c1 + hydrogen atom ([H]); 350.5
- C-O: methyl radical ([CH3]) + CC(=O)Oc1cccc(C(=O)C[O])c1; 349.2
- C-C: [CH2]OC + CC(=O)Oc1cccc([C]=O)c1; 329.7
- C-O: methoxy radical (C[O]) + [CH2]C(=O)c1cccc(OC(C)=O)c1; 324.1
- C-O: COCC(=O)c1cccc([O])c1 + acetyl radical (C[C]=O); 322.9

## NCC(Br)N(c1cnnnc1)c1nnn[nH]1

- C-H: NCC(Br)N(c1[c]nnnc1)c1nnn[nH]1 + hydrogen atom ([H]); 435.5
- N-H: [NH]CC(Br)N(c1cnnnc1)c1nnn[nH]1 + hydrogen atom ([H]); 434.3
- C-N: NCC(Br)[N]c1cnnnc1 + [c]1nnn[nH]1; 418.9
- N-H: NCC(Br)N(C1=NN=N[N]1)c1cnnnc1 + hydrogen atom ([H]); 410.1
- C-H: NC[C](Br)N(c1cnnnc1)c1nnn[nH]1 + hydrogen atom ([H]); 387.6
- C-H: N[CH]C(Br)N(c1cnnnc1)c1nnn[nH]1 + hydrogen atom ([H]); 386.2
- C-N: NCC(Br)[N]c1nnn[nH]1 + [c]1cnnnc1; 370.6
- C-C: [CH2]N + Br[CH]N(c1cnnnc1)c1nnn[nH]1; 347.7
- C-N: NC[CH]Br + c1nnncc1[N]c1nnn[nH]1; 303.5
- C-Br: NC[CH]N(c1cnnnc1)c1nnn[nH]1 + bromine atom ([Br]); 259.2

## NCc1nc(F)cs1

- C-F: NCc1n[c]cs1 + fluorine atom ([F]); 531.3
- C-H: NCc1nc(F)[c]s1 + hydrogen atom ([H]); 499.6
- N-H: [NH]Cc1nc(F)cs1 + hydrogen atom ([H]); 416.1
- C-C: [CH2]N + Fc1cs[c]n1; 409.2
- C-H: N[CH]c1nc(F)cs1 + hydrogen atom ([H]); 314.8
- C-N: amino radical ([NH2]) + [CH2]c1nc(F)cs1; 297.9